**Electron affinities of radicals, calculated (gas phase, 298.15 K, ±2 kJ/mol)**

radical: anion; electron affinity (kJ/mol)
CSC1CCC=C[C]1C=O: CSC1CCC=C[C-]1C=O; 184.2
N#C[CH]NS(=O)(=O)c1cccc(S)c1: N#C[CH-]NS(=O)(=O)c1cccc(S)c1; 224.5
N#CCNS(=O)(=O)c1cccc([S])c1: N#CCNS(=O)(=O)c1cccc([S-])c1; 299.9
FC1=Nc2ccc(Br)cc2[N]1: Fc1nc2ccc(Br)cc2[n-]1; 350.2
N#CC[N]S(=O)(=O)c1cccc(S)c1: N#CC[N-]S(=O)(=O)c1cccc(S)c1; 371.8